Proton affinities, calculated (gas phase, 298.15 K, machine-learned potential, ±2 kJ/mol)

**C#CC1CC(CN)CO1**

{"ion_formed": "C#CC1CC(C[NH3+])CO1", "atom": "N", "proton_affinity_kj_per_mol": 950.7}

**CSc1cnc(SC)o1**

{"ion_formed": "CSc1c[nH+]c(SC)o1", "atom": "N", "proton_affinity_kj_per_mol": 917.3}
{"ion_formed": "CSc1ncc([SH+]C)o1", "atom": "S", "proton_affinity_kj_per_mol": 797.7}
{"ion_formed": "CSc1cnc([SH+]C)o1", "atom": "S", "proton_affinity_kj_per_mol": 787.5}